# Bond dissociation enthalpies (calculated, gas phase, 298.15 K, from a machine-learned potential, ±0.5 kcal/mol)

## 2-(4-nitrophenyl)thiophene, O=[N+]([O-])c1ccc(-c2cccs2)cc1

bond: radicals formed | bond dissociation enthalpy (kcal/mol)
- C-C: O=[N+]([O-])c1cc[c]cc1 + [c]1cccs1 | 124.0
- C-H: O=[N+]([O-])c1ccc(-c2cc[c]s2)cc1 + hydrogen atom, [H] | 117.7
- C-H: O=[N+]([O-])c1ccc(-c2c[c]cs2)cc1 + hydrogen atom, [H] | 115.9
- C-H: O=[N+]([O-])c1[c]cc(-c2cccs2)cc1 + hydrogen atom, [H] | 115.6
- C-H: O=[N+]([O-])c1ccc(-c2[c]ccs2)cc1 + hydrogen atom, [H] | 114.9
- C-H: O=[N+]([O-])c1c[c]c(-c2cccs2)cc1 + hydrogen atom, [H] | 113.0
- C-N: O=[N+][O-] + [c]1ccc(-c2cccs2)cc1 | 73.9

## O=[N+]([O-])c1ccc(B(O)O)cc1

- B-O: O=[N+]([O-])c1ccc([B]O)cc1 + hydroxyl radical, [OH] | 148.5
- C-B: O=[N+]([O-])c1cc[c]cc1 + O[B]O | 117.6
- O-H: [O]B(O)c1ccc([N+](=O)[O-])cc1 + hydrogen atom, [H] | 115.4
- C-H: O=[N+]([O-])c1[c]cc(B(O)O)cc1 + hydrogen atom, [H] | 115.3
- C-H: O=[N+]([O-])c1c[c]c(B(O)O)cc1 + hydrogen atom, [H] | 111.0
- C-N: O=[N+][O-] + OB(O)c1cc[c]cc1 | 73.0

## O=[N+]([O-])c1ccc(CCl)cc1

- C-H: O=[N+]([O-])c1[c]cc(CCl)cc1 + hydrogen atom, [H] | 115.8
- C-H: O=[N+]([O-])c1c[c]c(CCl)cc1 + hydrogen atom, [H] | 113.9
- C-C: O=[N+]([O-])c1cc[c]cc1 + [CH2]Cl | 100.8
- C-H: O=[N+]([O-])c1ccc([CH]Cl)cc1 + hydrogen atom, [H] | 85.4
- C-N: O=[N+][O-] + ClCc1cc[c]cc1 | 73.2
- C-Cl: [CH2]c1ccc([N+](=O)[O-])cc1 + chlorine atom, [Cl] | 70.1